Computed positions (Å) and forces (eV/Å, ±0.009), a distorted molecule. Atoms in the order of the SMILES, hydrogens last

CC(=O)O/C=C\[C@@H](C=O)CF

Energy above the relaxed shape: 0.481 eV

| atom | x (Å) | y (Å) | z (Å) | Fx (eV/Å) | Fy (eV/Å) | Fz (eV/Å) |
| --- | --- | --- | --- | --- | --- | --- |
| C1 | -3.027 | -1.791 | -0.031 | -0.632 | 0.391 | 2.582 |
| C2 | -2.121 | -1.228 | 1.065 | -0.814 | -0.307 | 0.053 |
| O3 | -2.260 | -1.315 | 2.258 | -0.152 | -0.153 | -0.497 |
| O4 | -1.097 | -0.575 | 0.486 | 0.879 | 0.459 | -0.094 |
| C5 | -0.133 | -0.043 | 1.329 | -0.737 | -0.442 | 1.908 |
| C6 | 0.936 | 0.556 | 0.831 | 0.341 | 0.807 | 0.766 |
| C7 | 1.225 | 0.796 | -0.595 | -1.813 | -1.037 | -1.466 |
| C8 | 1.009 | 2.231 | -0.982 | 3.100 | 2.146 | -0.582 |
| O9 | 1.943 | 2.950 | -1.443 | -3.029 | -2.004 | 1.186 |
| C10 | 2.567 | 0.303 | -0.976 | 2.795 | 1.728 | -1.227 |
| F11 | 2.719 | -1.031 | -0.777 | -0.311 | -0.824 | 0.183 |
| H12 | -2.445 | -2.454 | -0.599 | 0.593 | -0.953 | -0.871 |
| H13 | -3.364 | -0.976 | -0.645 | -0.259 | 0.215 | -0.257 |
| H14 | -3.858 | -2.310 | 0.500 | 0.557 | 0.408 | -0.741 |
| H15 | -0.350 | -0.182 | 2.443 | 0.419 | 0.222 | -1.927 |
| H16 | 1.660 | 1.003 | 1.518 | -0.333 | -0.343 | 0.005 |
| H17 | 0.448 | 0.231 | -1.205 | 0.773 | 0.457 | 0.603 |
| H18 | 0.016 | 2.646 | -0.734 | 0.185 | 0.030 | -0.285 |
| H19 | 3.395 | 0.825 | -0.401 | -1.061 | -0.478 | -0.390 |
| H20 | 2.811 | 0.537 | -2.055 | -0.499 | -0.323 | 1.047 |